Conformers, computed (isolated molecules, atoms numbered as in the SMILES, hydrogens last, ±0.1 kcal/mol)

**C#CC[C@](O)(C#N)c1cccs1**

conformer	shape	relative energy (kcal/mol)
1	C2-C3-C4-O5 55°; C3-C4-O5-H16 -48°; C3-C4-C8-C9 95°	0.00
2	C2-C3-C4-O5 62°; C3-C4-O5-H16 176°; C3-C4-C8-C9 105°	1.43
3	C2-C3-C4-O5 179°; C3-C4-O5-H16 173°; C3-C4-C8-C9 -75°	1.58
4	C2-C3-C4-O5 -58°; C3-C4-O5-H16 55°; C3-C4-C8-C9 -140°	1.58
5	C2-C3-C4-O5 -58°; C3-C4-O5-H16 56°; C3-C4-C8-C9 33°	1.60

**C#CC[C@](O)(C#N)c1ccncc1**

conformer	shape	relative energy (kcal/mol)
1	C2-C3-C4-O5 54°; C3-C4-O5-H17 -50°; C3-C4-C8-C9 -97°	0.00
2	C2-C3-C4-O5 179°; C3-C4-O5-H17 178°; C3-C4-C8-C9 -77°	0.85
3	C2-C3-C4-O5 62°; C3-C4-O5-H17 -178°; C3-C4-C8-C9 -82°	2.02
4	C2-C3-C4-O5 -59°; C3-C4-O5-H17 -53°; C3-C4-C8-C9 -99°	2.30
5	C2-C3-C4-O5 -61°; C3-C4-O5-H17 57°; C3-C4-C8-C9 24°	2.38

**C#CC[C@H](O)C#N**

conformer	shape	relative energy (kcal/mol)
1	C2-C3-C4-O5 57°; C3-C4-O5-H12 -55°	0.00
2	C2-C3-C4-O5 -59°; C3-C4-O5-H12 55°	0.74
3	C2-C3-C4-O5 -176°; C3-C4-O5-H12 -176°	1.09
4	C2-C3-C4-O5 -68°; C3-C4-O5-H12 173°	1.69
5	C2-C3-C4-O5 65°; C3-C4-O5-H12 -174°	2.30

**C#CCC[C@](O)(C#N)C(C)=O**

conformer	shape	relative energy (kcal/mol)
1	C2-C3-C4-C5 -73°; C3-C4-C5-O6 -59°; C4-C5-O6-H17 130°; C4-C5-C9-C10 62°; hydrogen bond O6-H···O11 1.93 Å	0.00
2	C2-C3-C4-C5 -179°; C3-C4-C5-O6 -61°; C4-C5-O6-H17 129°; C4-C5-C9-C10 57°; hydrogen bond O6-H···O11 1.96 Å	0.44
3	C2-C3-C4-C5 73°; C3-C4-C5-O6 49°; C4-C5-O6-H17 126°; C4-C5-C9-C10 58°; hydrogen bond O6-H···O11 1.94 Å	1.84
4	C2-C3-C4-C5 81°; C3-C4-C5-O6 178°; C4-C5-O6-H17 99°; C4-C5-C9-C10 93°; hydrogen bond O6-H···O11 2.01 Å	2.44
5	C2-C3-C4-C5 -179°; C3-C4-C5-O6 158°; C4-C5-O6-H17 127°; C4-C5-C9-C10 61°; hydrogen bond O6-H···O11 1.92 Å	2.86

**C#CCC[C@](O)(C#N)C1CC1**

conformer	shape	relative energy (kcal/mol)
1	C2-C3-C4-C5 -62°; C3-C4-C5-O6 70°; C4-C5-O6-H17 -45°; C4-C5-C9-C10 -83°	0.00
2	C2-C3-C4-C5 180°; C3-C4-C5-O6 57°; C4-C5-O6-H17 170°; C4-C5-C9-C10 160°	0.11
3	C2-C3-C4-C5 180°; C3-C4-C5-O6 177°; C4-C5-O6-H17 169°; C4-C5-C9-C10 166°	0.78
4	C2-C3-C4-C5 176°; C3-C4-C5-O6 -62°; C4-C5-O6-H17 172°; C4-C5-C9-C10 157°	1.32
5	C2-C3-C4-C5 -180°; C3-C4-C5-O6 60°; C4-C5-O6-H17 -168°; C4-C5-C9-C10 -81°	1.55

**C#CCC[C@](O)(C#N)C=C**

conformer	shape	relative energy (kcal/mol)
1	C2-C3-C4-C5 -61°; C3-C4-C5-O6 71°; C4-C5-O6-H16 -47°; C4-C5-C9-C10 -115°	0.00
2	C2-C3-C4-C5 180°; C3-C4-C5-O6 177°; C4-C5-O6-H16 174°; C4-C5-C9-C10 123°	0.34
3	C2-C3-C4-C5 -179°; C3-C4-C5-O6 60°; C4-C5-O6-H16 -179°; C4-C5-C9-C10 -108°	0.82
4	C2-C3-C4-C5 78°; C3-C4-C5-O6 176°; C4-C5-O6-H16 172°; C4-C5-C9-C10 129°	1.22
5	C2-C3-C4-C5 -179°; C3-C4-C5-O6 -59°; C4-C5-O6-H16 -177°; C4-C5-C9-C10 -112°	1.35